# Isomers of C10H9N5O2S, calculated (isolated molecules, 298.15 K, machine-learned potential, ±1.2 kJ/mol)

isomer	ΔH relative to the lowest isomer listed (kJ/mol)
NS(=O)(=O)c1cccc(/C=N\c2cnncn2)c1	18.4
NS(=O)(=O)c1cccc(/C=N/c2cnncn2)c1	0.0